## Acidities (calculated, isolated molecules, 298.15 K, ±0.6 kcal/mol)

### CSc1ccc(N)cc1

ion formed: atom; deprotonation enthalpy (kcal/mol)
CSc1ccc([NH-])cc1: N; 359.8

### CN(CP(C)C)C(=O)Cc1ccc(C#N)cc1

CN(CP(C)C)C(=O)[CH-]c1ccc(C#N)cc1: C; 341.4

### CSC1CCC(NC(C)=O)CC1C(C)=O

[CH2-]C(=O)C1CC(NC(C)=O)CCC1SC: C; 347.0
CSC1CCC([N-]C(C)=O)CC1C(C)=O: N; 352.3
CSC1CCC(NC(C)=O)C[C-]1C(C)=O: C; 353.7
[CH2-]C(=O)NC1CCC(SC)C(C(C)=O)C1: C; 370.1

### OCc1nc2ccc(-c3ccccc3)cc2[nH]1

OCc1nc2ccc(-c3ccccc3)cc2[n-]1: N; 331.2
[O-]Cc1nc2ccc(-c3ccccc3)cc2[nH]1: O; 353.0